# Calculated bond strengths (gas phase, 298.15 K, ±2 kJ/mol)

## CC(=O)N=Cc1ccncc1

bond,radicals formed,bond dissociation enthalpy (kJ/mol)
C-H,CC(=O)N=Cc1[c]cncc1 + [H],476
C-H,CC(=O)N=Cc1c[c]ncc1 + [H],450
C-C,[CH]=NC(C)=O + [c]1ccncc1,443
C-H,CC(=O)N=[C]c1ccncc1 + [H],417
C-H,[CH2]C(=O)N=Cc1ccncc1 + [H],405
C-N,C[C]=O + [N]=Cc1ccncc1,327
C-C,[CH3] + O=[C]N=Cc1ccncc1,276

## Cc1cccc(NCC(N)=O)c1

bond,radicals formed,bond dissociation enthalpy (kJ/mol)
N-H,Cc1cccc(NCC([NH])=O)c1 + [H],478
C-H,Cc1[c]ccc(NCC(N)=O)c1 + [H],476
C-H,Cc1cc[c]c(NCC(N)=O)c1 + [H],475
C-H,Cc1[c]c(NCC(N)=O)ccc1 + [H],474
C-H,Cc1c[c]cc(NCC(N)=O)c1 + [H],471
C-C,[CH3] + NC(=O)CNc1c[c]ccc1,432
C-N,Cc1cccc(NC[C]=O)c1 + [NH2],427
C-N,Cc1c[c]ccc1 + [NH]CC(N)=O,419
C-H,[CH2]c1cccc(NCC(N)=O)c1 + [H],375
N-H,Cc1cccc([N]CC(N)=O)c1 + [H],365
C-H,Cc1cccc(N[CH]C(N)=O)c1 + [H],338
C-C,[CH2]Nc1cccc(C)c1 + N[C]=O,336
C-N,Cc1cccc([NH])c1 + [CH2]C(N)=O,299

## CCCSSC

bond,radicals formed,bond dissociation enthalpy (kJ/mol)
C-H,[CH2]CCSSC + [H],424
C-H,C[CH]CSSC + [H],406
C-H,[CH2]SSCCC + [H],398
C-H,CC[CH]SSC + [H],395
C-C,[CH3] + [CH2]CSSC,370
C-C,[CH2]C + [CH2]SSC,350
S-S,CCC[S] + C[S],270
C-S,[CH2]CC + CS[S],247
C-S,CCCS[S] + [CH3],244

## NCc1ncccc1C(F)(F)F

bond,radicals formed,bond dissociation enthalpy (kJ/mol)
C-F,NCc1ncccc1[C](F)F + [F],501
C-H,NCc1nc[c]cc1C(F)(F)F + [H],477
C-H,NCc1ncc[c]c1C(F)(F)F + [H],474
C-C,NCc1[c]cccn1 + F[C](F)F,455
C-H,NCc1n[c]ccc1C(F)(F)F + [H],450
N-H,[NH]Cc1ncccc1C(F)(F)F + [H],420
C-C,[CH2]N + FC(F)(F)c1[c]nccc1,386
C-H,N[CH]c1ncccc1C(F)(F)F + [H],313
C-N,[NH2] + [CH2]c1ncccc1C(F)(F)F,313

## CC(O)(O)[N+](=O)[O-]

bond,radicals formed,bond dissociation enthalpy (kJ/mol)
O-H,CC([O])(O)[N+](=O)[O-] + [H],464
C-H,[CH2]C(O)(O)[N+](=O)[O-] + [H],437
C-O,C[C](O)[N+](=O)[O-] + [OH],370
C-C,[CH3] + O=[N+]([O-])[C](O)O,323
C-N,C[C](O)O + O=[N+][O-],257

## CC(=O)OCCCF

bond,radicals formed,bond dissociation enthalpy (kJ/mol)
C-F,[CH2]CCOC(C)=O + [F],475
C-H,CC(=O)OC[CH]CF + [H],427
C-H,CC(=O)OCC[CH]F + [H],419
C-O,C[C]=O + [O]CCCF,418
C-H,CC(=O)O[CH]CCF + [H],413
C-H,[CH2]C(=O)OCCCF + [H],412
C-C,[CH3] + O=[C]OCCCF,395
C-C,[CH2]COC(C)=O + [CH2]F,390
C-C,[CH2]OC(C)=O + [CH2]CF,379
C-O,CC([O])=O + [CH2]CCF,374

## NCCOc1cccc(F)c1

bond,radicals formed,bond dissociation enthalpy (kJ/mol)
C-F,NCCOc1c[c]ccc1 + [F],529
C-H,NCCOc1cc[c]c(F)c1 + [H],486
C-H,NCCOc1[c]c(F)ccc1 + [H],483
C-H,NCCOc1[c]ccc(F)c1 + [H],476
C-H,NCCOc1c[c]cc(F)c1 + [H],472
C-O,NCC[O] + Fc1c[c]ccc1,428
N-H,[NH]CCOc1cccc(F)c1 + [H],422
C-H,NC[CH]Oc1cccc(F)c1 + [H],406
C-H,N[CH]COc1cccc(F)c1 + [H],385
C-N,[NH2] + [CH2]COc1cccc(F)c1,365
C-C,[CH2]N + [CH2]Oc1cccc(F)c1,343
C-O,[CH2]CN + [O]c1cccc(F)c1,290